Isomers (calculated, gas phase, 298.15 K)

**C13H24BN3O4 (±0.04 eV)**

{"isomer": "CCO[C@H](c1nc(C)[nH]c1NO)[C@H]1CCCC[C@H]1B(O)O", "relative_enthalpy_ev": 1.175}
{"isomer": "CC[C@H]1[C@H]2CCN(C=O)[C@H]2O[C@@]2(B(O)O)N[C@H](NC)C[C@@H]12", "relative_enthalpy_ev": 0.000}

**C8H14N2O (±0.009 eV)**

{"isomer": "CO/C(CC(C)C)=N\\CC#N", "relative_enthalpy_ev": 0.164}
{"isomer": "CO/C(CC(C)C)=N/CC#N", "relative_enthalpy_ev": 0.000}

**C5H8O3 (±0.008 eV)**

{"isomer": "C/C=C\\CC(=O)OO", "relative_enthalpy_ev": 0.056}
{"isomer": "C/C=C/CC(=O)OO", "relative_enthalpy_ev": 0.000}